**Computed geometry and vibrations (gas phase, Å, at the energy minimum)**

CC(=O)NCNC(=O)OCc1ccccc1, C11H14N2O3:

Vibrational wavenumbers, cm⁻¹: 18, 21, 24, 33, 47, 68, 96, 136, 166, 179, 249, 302, 333, 365, 407, 411, 458, 470, 503, 540, 570, 615, 622, 629, 685, 710, 716, 771, 800, 838, 852, 862, 927, 943, 992, 1003, 1005, 1009, 1019, 1022, 1051, 1061, 1094, 1109, 1139, 1174, 1178, 1200, 1245, 1266, 1276, 1291, 1340, 1357, 1368, 1404, 1407, 1431, 1470, 1481, 1491, 1493, 1497, 1534, 1538, 1548, 1635, 1656, 1745, 1773, 3060, 3089, 3115, 3144, 3150, 3152, 3173, 3175, 3183, 3193, 3201, 3209, 3638, 3650
Zero-point energy: 644.8 kJ/mol
Entropy at 298.15 K (vibrations below 60 cm^-1 counted as 60): 535.6 J/(mol K)
Rotational constants (GHz): 1.617, 0.201, 0.197

30
C11H14N2O3
H 1.552 0.225 -2.425
C 2.641 -3.349 0.130
H 5.436 -1.500 -0.374
C 1.105 -0.357 -1.624
C -4.463 2.818 -0.262
H -1.769 1.814 2.635
H 2.321 -4.287 0.560
C -3.277 2.638 0.649
C 4.392 -1.781 -0.394
O 0.664 0.633 -0.671
O -0.979 -0.782 0.004
H -0.230 2.117 0.908
C -1.828 1.096 1.824
H 0.657 -2.767 -0.469
H -4.109 3.175 -1.226
H 0.238 -0.897 -1.996
H -5.108 3.585 0.160
H -5.033 1.903 -0.402
C 2.108 -1.290 -1.013
H 4.710 -3.648 0.616
H -1.902 0.090 2.223
N -0.610 1.199 1.061
H 3.772 0.003 -1.415
H -3.466 0.597 0.588
C 3.457 -0.937 -0.979
N -3.026 1.365 1.064
O -2.580 3.573 1.007
C 1.705 -2.502 -0.455
C -0.361 0.257 0.115
C 3.984 -2.989 0.162

c1cc2[nH]c(OC[C@]34CCCC[C@@]35CCCC[C@@H]5CS4)nc2nn1, C18H24N4OS:

Vibrational wavenumbers, cm⁻¹: 24, 36, 45, 93, 113, 136, 142, 153, 212, 233, 245, 246, 286, 304, 320, 326, 346, 351, 382, 393, 396, 424, 442, 462, 477, 489, 508, 522, 537, 573, 578, 604, 634, 642, 650, 666, 706, 718, 735, 740, 800, 804, 822, 831, 838, 842, 849, 864, 874, 917, 925, 928, 942, 958, 959, 973, 982, 998, 1013, 1028, 1042, 1050, 1076, 1080, 1088, 1097, 1099, 1109, 1128, 1140, 1157, 1170, 1176, 1205, 1214, 1224, 1233, 1235, 1246, 1257, 1271, 1277, 1283, 1294, 1297, 1332, 1341, 1352, 1356, 1361, 1370, 1373, 1375, 1379, 1384, 1398, 1404, 1437, 1443, 1470, 1481, 1490, 1495, 1497, 1502, 1507, 1514, 1520, 1534, 1543, 1553, 1581, 1635, 1691, 3004, 3027, 3040, 3043, 3045, 3048, 3053, 3063, 3069, 3071, 3076, 3079, 3082, 3090, 3095, 3101, 3113, 3116, 3128, 3136, 3186, 3193, 3211, 3676
Zero-point energy: 1079.9 kJ/mol
Entropy at 298.15 K (vibrations below 60 cm^-1 counted as 60): 582.6 J/(mol K)
Rotational constants (GHz): 0.529, 0.130, 0.116

48
C18H24N4OS
H -2.933 -0.368 0.949
C 0.542 3.140 -3.768
H 2.236 -3.333 0.394
H 0.753 -1.131 3.098
C 0.520 -2.007 0.258
H 1.321 -4.312 2.605
H -1.712 2.064 2.279
H -1.331 3.422 -2.754
C 0.592 3.660 -5.035
N 1.419 1.987 -1.979
H -0.270 -2.813 3.503
H -0.211 4.210 -5.503
C -0.855 0.295 3.193
C 1.800 3.412 -5.693
C 0.210 2.393 -1.734
C -2.242 0.473 0.936
C -1.963 1.007 2.364
C 0.711 -3.809 1.853
H -0.414 1.027 3.872
H 1.070 0.262 2.125
O -0.501 2.233 -0.632
C 0.018 1.272 0.311
N -0.377 3.109 -2.747
H -2.890 0.977 2.937
H 0.032 1.799 1.257
C 1.549 -2.794 1.048
H 0.396 -4.579 1.144
S -0.896 -0.590 -1.383
C 1.663 2.437 -3.268
H -0.180 -2.777 -0.078
C -0.343 -1.126 1.203
N 2.838 2.743 -5.184
C -1.344 -2.167 1.754
H -2.705 1.264 0.345
H -1.887 -2.615 0.920
H 1.037 1.027 0.033
H 0.999 -1.987 -1.861
H 2.152 -2.152 1.692
H 1.956 3.773 -6.699
H -1.329 -0.446 3.835
C 0.770 -1.286 -1.060
C -0.917 0.037 0.334
H -2.091 -1.745 2.424
C 0.279 -0.425 2.420
N 2.779 2.241 -3.947
H 1.519 -0.497 -1.067
C -0.550 -3.237 2.537
H -1.219 -4.068 2.768

C#CSc1nnc(C(=O)OCC#N)o1, C7H3N3O3S:

Vibrational wavenumbers, cm⁻¹: 18, 33, 45, 63, 79, 133, 140, 227, 241, 285, 313, 323, 347, 353, 410, 508, 540, 591, 605, 651, 700, 713, 731, 787, 812, 930, 981, 984, 1036, 1045, 1056, 1183, 1270, 1315, 1388, 1422, 1479, 1500, 1575, 1815, 2117, 2306, 3100, 3168, 3457
Zero-point energy: 255.9 kJ/mol
Entropy at 298.15 K (vibrations below 60 cm^-1 counted as 60): 490.4 J/(mol K)
Rotational constants (GHz): 1.490, 0.290, 0.257

17
C7H3N3O3S
N -0.766 -1.399 1.404
N -2.549 0.083 -3.790
C 3.810 -0.446 1.490
O -0.306 1.215 -0.984
C 1.335 -1.272 1.778
H 5.127 0.975 0.310
S 2.931 -1.537 2.421
O 1.096 -0.342 0.837
C -0.242 -0.486 0.658
H -2.582 1.991 -1.276
C -0.890 0.395 -0.335
H -3.954 0.868 -1.082
C 4.517 0.309 0.867
C -2.695 0.469 -2.712
C -2.905 0.955 -1.344
O -2.208 0.149 -0.395
N 0.282 -1.927 2.153

Cc1ccc([C@@H]2CC[C@H](CF)CC2)cc1, C14H19F:

Vibrational wavenumbers, cm⁻¹: 9, 32, 44, 72, 93, 160, 190, 199, 229, 283, 298, 360, 365, 372, 413, 422, 471, 502, 538, 547, 627, 651, 733, 774, 795, 806, 827, 830, 851, 891, 918, 949, 961, 980, 983, 988, 1008, 1027, 1040, 1059, 1065, 1075, 1099, 1112, 1127, 1163, 1182, 1203, 1214, 1225, 1242, 1255, 1279, 1298, 1309, 1328, 1334, 1339, 1358, 1371, 1379, 1391, 1394, 1406, 1418, 1440, 1447, 1487, 1493, 1497, 1497, 1502, 1505, 1525, 1555, 1622, 1666, 3002, 3023, 3026, 3030, 3034, 3038, 3045, 3054, 3066, 3078, 3081, 3091, 3104, 3109, 3126, 3161, 3163, 3178, 3181
Zero-point energy: 787.7 kJ/mol
Entropy at 298.15 K (vibrations below 60 cm^-1 counted as 60): 498.6 J/(mol K)
Rotational constants (GHz): 1.575, 0.255, 0.243

34
C14H19F
H 1.681 0.587 0.602
H 1.016 -2.063 -3.091
C -1.198 -3.205 -0.818
H 1.627 2.792 -0.093
C -1.206 -2.114 0.046
C -0.364 -4.397 -2.878
H 1.895 1.757 2.788
C -0.905 1.467 0.046
H -1.141 -0.038 1.541
H 0.421 -5.095 -2.585
H -0.167 -4.092 -3.904
H -1.826 -4.060 -0.604
H 0.257 3.638 2.485
C -0.945 2.647 1.013
C 0.384 -0.999 -1.344
F 1.008 4.665 0.244
H -1.695 2.447 1.782
H 1.249 -0.488 1.912
C -0.430 0.187 0.738
C 0.905 1.597 2.355
C 0.938 0.416 1.387
H 1.006 -0.143 -1.571
H -1.256 3.553 0.493
H -1.895 1.304 -0.383
C 0.398 2.886 1.704
H 2.378 3.627 1.281
H 0.238 1.349 3.185
H -1.841 -2.133 0.924
H -0.241 1.689 -0.794
C -0.397 -3.210 -1.957
C 0.392 -2.087 -2.207
C 1.439 3.446 0.758
C -0.416 -0.993 -0.199
H -1.310 -4.937 -2.857

C#C[C@H]1CN[C@H](Cl)[C@@H]1C(=O)CN, C8H11ClN2O:

Vibrational wavenumbers, cm⁻¹: 25, 53, 71, 97, 133, 149, 175, 200, 224, 293, 313, 358, 376, 477, 508, 524, 562, 644, 655, 656, 694, 724, 832, 851, 858, 918, 951, 971, 1006, 1049, 1067, 1095, 1131, 1162, 1170, 1185, 1236, 1239, 1260, 1289, 1302, 1336, 1378, 1385, 1398, 1411, 1463, 1463, 1527, 1679, 1784, 2176, 3027, 3039, 3051, 3083, 3089, 3128, 3155, 3463, 3506, 3578, 3582
Zero-point energy: 485.6 kJ/mol
Entropy at 298.15 K (vibrations below 60 cm^-1 counted as 60): 469.7 J/(mol K)
Rotational constants (GHz): 1.004, 0.702, 0.475

23
C8H11ClN2O
H 1.954 1.822 -1.002
H -2.904 -0.626 1.513
C 1.301 -0.070 -0.311
C -1.141 0.185 -1.069
H -3.153 -0.123 -0.994
H 3.237 -0.505 -2.223
O 1.908 -0.956 0.241
H 1.285 0.805 -2.256
Cl -0.743 -1.321 -2.102
C -0.731 -0.612 1.170
N -2.366 0.077 -0.395
H -2.319 -1.890 0.411
H 3.852 0.292 -0.968
H -0.467 0.983 4.527
C -0.625 0.003 2.489
H -1.122 0.991 -1.792
H -0.180 -1.552 1.180
N 3.273 0.409 -1.789
C -2.193 -0.851 0.723
H -0.135 1.327 0.395
C -0.128 0.284 0.067
C 1.942 0.796 -1.384
C -0.544 0.531 3.570